Computed bond dissociation enthalpy by substituent (gas phase, 298.15 K, ±1.9 kJ/mol)

| substituent | molecule | product | bond dissociation enthalpy (kJ/mol) |
| --- | --- | --- | --- |
| aminomethyl | NCC(C=O)c1ccccc1 | NCC(C=O)c1[c]cccc1 + [H] | 472 |
| H | O=CCc1ccccc1 | O=CCc1[c]cccc1 + [H] | 471 |
| isopropenyl | C=C(C)C(C=O)c1ccccc1 | C=C(C)C(C=O)c1[c]cccc1 + [H] | 473 |
| tert-butyl | CC(C)(C)C(C=O)c1ccccc1 | CC(C)(C)C(C=O)c1[c]cccc1 + [H] | 467 |
| 4-methylphenyl | Cc1ccc(C(C=O)c2ccccc2)cc1 | Cc1ccc(C(C=O)c2[c]cccc2)cc1 + [H] | 472 |
| trifluoromethyl | O=CC(c1ccccc1)C(F)(F)F | O=CC(c1[c]cccc1)C(F)(F)F + [H] | 474 |

| substituent | molecule | product | bond dissociation enthalpy (kJ/mol) |
| --- | --- | --- | --- |
| mercapto | CN1CCOC(S)C1 | CN1CCO[C](S)C1 + [H] | 396 |
| methylthio | CSC1CN(C)CCO1 | CS[C]1CN(C)CCO1 + [H] | 389 |
| methylsulfonyl | CN1CCOC(S(C)(=O)=O)C1 | CN1CCO[C](S(C)(=O)=O)C1 + [H] | 398 |
| cyclopropyl | CN1CCOC(C2CC2)C1 | CN1CCO[C](C2CC2)C1 + [H] | 396 |
| methyl | CC1CN(C)CCO1 | C[C]1CN(C)CCO1 + [H] | 401 |
| acetamido | CC(=O)NC1CN(C)CCO1 | CC(=O)N[C]1CN(C)CCO1 + [H] | 396 |
| H | CN1CCOCC1 | CN1C[CH]OCC1 + [H] | 406 |
| tert-butyl | CN1CCOC(C(C)(C)C)C1 | CN1CCO[C](C(C)(C)C)C1 + [H] | 401 |
| vinyl | C=CC1CN(C)CCO1 | C=C[C]1CN(C)CCO1 + [H] | 346 |
| hydroxymethyl | CN1CCOC(CO)C1 | CN1CCO[C](CO)C1 + [H] | 405 |
| ethynyl | C#CC1CN(C)CCO1 | C#C[C]1CN(C)CCO1 + [H] | 362 |
| benzyl | CN1CCOC(Cc2ccccc2)C1 | CN1CCO[C](Cc2ccccc2)C1 + [H] | 403 |
| phenyl | CN1CCOC(c2ccccc2)C1 | CN1CCO[C](c2ccccc2)C1 + [H] | 362 |
| fluoro | CN1CCOC(F)C1 | CN1CCO[C](F)C1 + [H] | 424 |
| bromo | CN1CCOC(Br)C1 | CN1CCO[C](Br)C1 + [H] | 409 |
| acetoxy | CC(=O)OC1CN(C)CCO1 | CC(=O)O[C]1CN(C)CCO1 + [H] | 409 |
| isopropyl | CC(C)C1CN(C)CCO1 | CC(C)[C]1CN(C)CCO1 + [H] | 403 |
| methoxy | COC1CN(C)CCO1 | CO[C]1CN(C)CCO1 + [H] | 400 |
| trifluoromethyl | CN1CCOC(C(F)(F)F)C1 | CN1CCO[C](C(F)(F)F)C1 + [H] | 404 |
| amino | CN1CCOC(N)C1 | CN1CCO[C](N)C1 + [H] | 400 |

| substituent | molecule | product | bond dissociation enthalpy (kJ/mol) |
| --- | --- | --- | --- |
| vinyl | C=C[SiH2]CCF | C=C[SiH2] + [CH2]CF | 363 |
| 2-oxopropyl | CC(=O)C[SiH2]CCF | CC(=O)C[SiH2] + [CH2]CF | 377 |
| oxiranyl | FCC[SiH2]C1CO1 | [CH2]CF + [SiH2]C1CO1 | 373 |
| 4-pyridyl | FCC[SiH2]c1ccncc1 | [CH2]CF + [SiH2]c1ccncc1 | 363 |
| H | FCC[SiH3] | [CH2]CF + [SiH3] | 364 |
| methylsulfinyl | CS(=O)[SiH2]CCF | CS(=O)[SiH2] + [CH2]CF | 367 |